Conformers, computed (gas phase, atoms numbered as in the SMILES, hydrogens last, machine-learned potential, ±0.1 kcal/mol):

C[Si](C)(C)C[C@@H](O)[Si](C)(C)C

conformer: shape | ΔE (kcal/mol)
1: C1-Si2-C5-C6 -82°; Si2-C5-C6-O7 53°; C5-C6-O7-H24 -179°; C5-C6-Si8-C9 -53° | 0.00
2: C1-Si2-C5-C6 -173°; Si2-C5-C6-O7 74°; C5-C6-O7-H24 -55°; C5-C6-Si8-C9 -59° | 0.43
3: C1-Si2-C5-C6 -152°; Si2-C5-C6-O7 167°; C5-C6-O7-H24 -179°; C5-C6-Si8-C9 86° | 1.92
4: C1-Si2-C5-C6 83°; Si2-C5-C6-O7 158°; C5-C6-O7-H24 -49°; C5-C6-Si8-C9 -51° | 2.74

BrC/C=C\CC1CC1

1: Br1-C2-C3-C4 104°; C3-C4-C5-C6 -118°; C4-C5-C6-C7 82° | 0.00
2: Br1-C2-C3-C4 -102°; C3-C4-C5-C6 115°; C4-C5-C6-C7 152° | 0.13
3: Br1-C2-C3-C4 105°; C3-C4-C5-C6 117°; C4-C5-C6-C7 150° | 0.25
4: Br1-C2-C3-C4 111°; C3-C4-C5-C6 109°; C4-C5-C6-C7 -87° | 0.44
5: Br1-C2-C3-C4 -117°; C3-C4-C5-C6 101°; C4-C5-C6-C7 29° | 0.59

19
BrC/C=C\CC1CC1 conformer 1, 0.00 kcal/mol
Br -0.61 -1.77 2.77
C -1.89 -0.91 1.55
C -1.59 0.53 1.41
C -1.00 1.11 0.35
C -0.47 0.42 -0.87
C 1.02 0.65 -1.00
C 1.96 -0.23 -0.22
C 1.86 -0.37 -1.72
H -2.85 -1.08 2.01
H -1.82 -1.47 0.63
H -1.87 1.16 2.25
H -0.85 2.18 0.39
H -0.65 -0.65 -0.84
H -0.97 0.81 -1.76
H 1.32 1.68 -1.12
H 1.51 -1.00 0.39
H 2.85 0.21 0.19
H 2.69 -0.03 -2.31
H 1.35 -1.25 -2.11

19
BrC/C=C\CC1CC1 conformer 2, 0.13 kcal/mol
Br -2.28 -1.95 2.34
C -1.27 -0.29 2.63
C -1.54 0.68 1.54
C -0.72 0.94 0.51
C 0.59 0.29 0.21
C 0.52 -0.48 -1.09
C 1.77 -0.67 -1.90
C 0.69 0.27 -2.39
H -0.23 -0.60 2.69
H -1.60 0.07 3.59
H -2.49 1.20 1.59
H -1.06 1.68 -0.22
H 1.36 1.06 0.11
H 0.90 -0.38 1.01
H -0.19 -1.29 -1.10
H 2.68 -0.23 -1.52
H 1.90 -1.60 -2.43
H 0.10 -0.03 -3.24
H 0.89 1.33 -2.32

19
BrC/C=C\CC1CC1 conformer 3, 0.25 kcal/mol
Br 1.85 -2.32 -3.15
C 1.33 -0.53 -2.54
C -0.11 -0.48 -2.21
C -0.63 -0.46 -0.97
C 0.12 -0.49 0.32
C -0.10 0.77 1.13
C -0.04 0.71 2.62
C -1.36 0.91 1.93
H 1.58 0.12 -3.37
H 1.98 -0.32 -1.70
H -0.79 -0.48 -3.06
H -1.71 -0.40 -0.88
H -0.24 -1.34 0.91
H 1.19 -0.65 0.16
H 0.27 1.68 0.67
H 0.14 -0.25 3.07
H 0.38 1.55 3.16
H -1.83 1.88 1.99
H -2.05 0.08 1.92

19
BrC/C=C\CC1CC1 conformer 4, 0.44 kcal/mol
Br -3.95 0.67 0.90
C -2.45 0.28 -0.30
C -1.54 1.45 -0.40
C -0.30 1.52 0.10
C 0.43 0.46 0.85
C 1.55 -0.14 0.04
C 1.24 -1.30 -0.87
C 2.05 -1.51 0.39
H -2.91 0.04 -1.25
H -1.97 -0.60 0.11
H -1.95 2.31 -0.92
H 0.25 2.44 -0.08
H 0.85 0.90 1.76
H -0.24 -0.33 1.18
H 2.29 0.56 -0.32
H 0.23 -1.67 -0.87
H 1.75 -1.36 -1.82
H 3.11 -1.72 0.28
H 1.57 -2.02 1.21

C#CC/C=C/CC(C)(C)C

1: C2-C3-C4-C5 1°; C4-C5-C6-C7 114°; C5-C6-C7-C8 -63° | 0.00
2: C2-C3-C4-C5 121°; C4-C5-C6-C7 112°; C5-C6-C7-C8 179° | 0.47
3: C2-C3-C4-C5 -122°; C4-C5-C6-C7 117°; C5-C6-C7-C8 61° | 0.64
4: C2-C3-C4-C5 0°; C4-C5-C6-C7 0°; C5-C6-C7-C8 63° | 3.94

C#CC/C=C\CC(C)(C)C

1: C2-C3-C4-C5 119°; C4-C5-C6-C7 -101°; C5-C6-C7-C8 -56° | 0.00
2: C2-C3-C4-C5 -127°; C4-C5-C6-C7 -101°; C5-C6-C7-C8 66° | 0.24
3: C2-C3-C4-C5 -123°; C4-C5-C6-C7 -102°; C5-C6-C7-C8 -175° | 0.26

C#CC/C=C/CC(C)=O

1: C2-C3-C4-C5 1°; C4-C5-C6-C7 117°; C5-C6-C7-C8 -77° | 0.00
2: C2-C3-C4-C5 -125°; C4-C5-C6-C7 127°; C5-C6-C7-C8 -170° | 0.30

19
C#CC/C=C/CC(C)=O conformer 1, 0.00 kcal/mol
C 1.07 -1.50 -3.16
C 0.27 -0.66 -2.80
C -0.69 0.34 -2.36
C -0.47 0.84 -0.95
C 0.51 0.45 -0.14
C 0.69 0.96 1.26
C 0.54 -0.18 2.26
C -0.87 -0.64 2.54
O 1.50 -0.69 2.78
H 1.77 -2.22 -3.48
H -1.70 -0.07 -2.44
H -0.65 1.19 -3.05
H -1.18 1.58 -0.61
H 1.23 -0.29 -0.49
H -0.05 1.73 1.46
H 1.69 1.37 1.39
H -1.42 0.16 3.04
H -0.85 -1.53 3.16
H -1.39 -0.84 1.60

19
C#CC/C=C/CC(C)=O conformer 2, 0.30 kcal/mol
C -3.70 -2.76 0.46
C -2.61 -2.53 -0.00
C -1.28 -2.23 -0.53
C -0.64 -1.06 0.15
C -0.19 0.02 -0.49
C 0.45 1.18 0.18
C 1.82 1.53 -0.39
C 2.61 2.55 0.39
O 2.23 1.04 -1.41
H -4.66 -2.97 0.86
H -1.35 -2.04 -1.60
H -0.65 -3.12 -0.40
H -0.56 -1.11 1.23
H -0.27 0.06 -1.57
H 0.55 1.01 1.26
H -0.16 2.08 0.08
H 2.00 3.42 0.63
H 3.49 2.84 -0.18
H 2.92 2.11 1.34

C#CC/C=C\CC(C)C

1: C2-C3-C4-C5 118°; C4-C5-C6-C7 -110°; C5-C6-C7-C8 -172° | 0.00
2: C2-C3-C4-C5 127°; C4-C5-C6-C7 106°; C5-C6-C7-C8 -67° | 0.20
3: C2-C3-C4-C5 -120°; C4-C5-C6-C7 101°; C5-C6-C7-C8 57° | 0.55
4: C2-C3-C4-C5 -123°; C4-C5-C6-C7 95°; C5-C6-C7-C8 -177° | 0.69
5: C2-C3-C4-C5 126°; C4-C5-C6-C7 94°; C5-C6-C7-C8 -177° | 0.75